## Calculated electron affinities of radicals (gas phase, 298.15 K, machine-learned potential, ±0.03 eV)

| radical | anion | electron affinity (eV) |
| --- | --- | --- |
| CN(C)c1cc(C([NH])=O)ccc1C(C)(C)C | CN(C)c1cc(C([NH-])=O)ccc1C(C)(C)C | 3.076 |